A relaxed molecule, calculated positions (Å). Atoms in the order of the SMILES, hydrogens last

## O=C[C@H](/C=C\CO)CO

Bonds of each atom but hydrogen, with their lengths:
O1: C2 1.209
C2: O1 1.209, C3 1.510, H10 1.103
C3: C2 1.510, C4 1.510, C8 1.530, H11 1.098
C4: C3 1.510, C5 1.337, H12 1.082
C5: C4 1.337, C6 1.501, H13 1.082
C6: C5 1.501, O7 1.417, H14 1.089, H15 1.093
O7: C6 1.417, H16 0.966
C8: C3 1.530, O9 1.418, H17 1.091, H18 1.088
O9: C8 1.418, H19 0.962

atom x y z
O1 2.333 -0.704 -0.493
C2 1.589 0.170 -0.874
C3 0.155 -0.067 -1.282
C4 -0.810 0.959 -0.738
C5 -0.903 1.404 0.519
C6 -0.075 0.979 1.697
O7 -0.766 0.021 2.479
C8 -0.261 -1.511 -0.994
O9 -0.137 -1.846 0.378
H10 1.943 1.211 -0.963
H11 0.166 0.055 -2.373
H12 -1.537 1.325 -1.451
H13 -1.708 2.092 0.743
H14 0.107 1.832 2.349
H15 0.899 0.593 1.387
H16 -0.834 -0.764 1.920
H17 0.340 -2.189 -1.601
H18 -1.308 -1.648 -1.256
H19 0.807 -1.916 0.549